## Calculated isomers (gas phase, 298.15 K, from a machine-learned potential, ±0.9 kJ/mol)

### C8H16O2S

{"isomer": "CS[C@H]1CC[C@](O)(CCO)C1", "enthalpy_above_the_lowest_of_these_kj_per_mol": 0.0}
{"isomer": "CS[C@H]1CC[C@@](O)(CCO)C1", "enthalpy_above_the_lowest_of_these_kj_per_mol": 4.6}

### C3H5B

{"isomer": "C#CBC", "enthalpy_above_the_lowest_of_these_kj_per_mol": 0.0}
{"isomer": "BCC#C", "enthalpy_above_the_lowest_of_these_kj_per_mol": 79.8}

### C12H11NS

{"isomer": "C/C(=C\\c1ccncc1)c1cccs1", "enthalpy_above_the_lowest_of_these_kj_per_mol": 0.0}
{"isomer": "C/C(=C/c1ccncc1)c1cccs1", "enthalpy_above_the_lowest_of_these_kj_per_mol": 4.2}

### C7H13NOS

{"isomer": "C1CS[C@H]2CNCO[C@@H]2C1", "enthalpy_above_the_lowest_of_these_kj_per_mol": 0.0}
{"isomer": "C1CS[C@H]2CNCO[C@H]2C1", "enthalpy_above_the_lowest_of_these_kj_per_mol": 5.7}

### C7H9NO3

{"isomer": "OCC/C(=N/O)c1ccco1", "enthalpy_above_the_lowest_of_these_kj_per_mol": 0.0}
{"isomer": "OCC/C(=N\\O)c1ccco1", "enthalpy_above_the_lowest_of_these_kj_per_mol": 4.5}

### C13H16N2O2

{"isomer": "O=C(Oc1ccccc1)[C@]12CN[C@H]1CCCN2", "enthalpy_above_the_lowest_of_these_kj_per_mol": 0.0}
{"isomer": "O=C(Oc1ccccc1)[C@]12CN[C@@H]1CCCN2", "enthalpy_above_the_lowest_of_these_kj_per_mol": 51.8}